## Bonds broken and formed, computed (gas phase, 298.15 K, bond dissociation enthalpies in kJ/mol, ±1.9 kJ/mol)

C=Cn1nnnc1C + [H][H] (hydrogen) → C=Cn1cnnn1 + C (methane)
Broken: C-C in C=Cn1nnnc1C 482, H-H in [H][H] (hydrogen) 435
Formed: C-H in C=Cn1cnnn1 505, C-H in C (methane) 438
ΔH = 917 - 943 = -26 kJ/mol